Calculated positions (Å), displacements from the relaxed shape (Å), forces (kJ/mol/Å, ±0.9) and work on the way back, half of force times distance (kJ/mol), a distorted molecule. Atoms in the order of the SMILES, hydrogens last

C=C[C@@H](O/C=C\CC(C)=O)[C@@H]1CO1

C1: at (0.850, -2.424, -0.626); moved by (0.046, -0.002, 0.000); force (-164.8, 102.2, 248.6); work (3.9)
C2: at (1.003, -1.512, -1.570); moved by (-0.013, 0.045, 0.045); force (57.6, -359.0, -225.5); work (13.5)
C3: at (0.703, -0.133, -1.590); moved by (-0.032, -0.047, -0.048); force (249.0, 167.9, 413.8); work (17.9)
O4: at (0.168, 0.221, -0.341); moved by (0.040, 0.003, -0.039); force (-147.1, 114.0, 45.7); work (3.7)
C5: at (-0.628, 1.379, -0.362); moved by (-0.004, 0.025, -0.107); force (116.7, -413.2, 616.4); work (38.4)
C6: at (-1.158, 1.701, 0.818); moved by (0.107, 0.020, -0.048); force (-87.8, -76.9, 107.3); work (8.0)
C7: at (-1.094, 0.861, 2.135); moved by (0.075, -0.007, 0.008); force (-728.5, -65.5, -437.3); work (28.8)
C8: at (-1.385, -0.663, 1.940); moved by (0.039, -0.043, -0.010); force (-74.4, 260.8, -48.3); work (6.8)
C9: at (-2.576, -1.059, 1.111); moved by (0.031, -0.034, 0.002); force (5.7, -74.4, -61.1); work (-1.3)
O10: at (-0.704, -1.417, 2.546); moved by (0.013, 0.025, 0.057); force (106.7, -191.7, 84.2); work (-0.7)
C11: at (1.981, 0.638, -1.702); moved by (-0.044, -0.047, 0.026); force (447.9, 47.5, -158.4); work (13.0)
C12: at (2.805, 1.276, -0.560); moved by (0.058, 0.035, 0.031); force (-146.5, -178.7, -68.0); work (8.4)
O13: at (2.024, 2.022, -1.446); moved by (0.054, -0.060, 0.018); force (-102.0, 96.2, -49.7); work (6.1)
H14: at (0.338, -2.082, 0.323); moved by (-0.054, 0.036, -0.002); force (87.9, -54.9, -94.2); work (3.3)
H15: at (1.046, -3.482, -0.673); moved by (-0.003, -0.017, 0.088); force (28.4, 7.6, -47.7); work (2.2)
H16: at (1.346, -1.904, -2.529); moved by (-0.092, -0.012, 0.026); force (27.5, 24.0, 4.7); work (1.3)
H17: at (0.079, 0.241, -2.266); moved by (0.027, 0.048, 0.088); force (-257.3, 72.8, -339.6); work (16.7)
H18: at (-0.679, 1.914, -1.160); moved by (-0.018, -0.034, -0.003); force (-23.5, 295.8, -484.7); work (4.1)
H19: at (-1.824, 2.525, 0.898); moved by (0.028, -0.062, 0.044); force (-18.3, 74.5, -33.5); work (3.3)
H20: at (-1.911, 1.207, 2.823); moved by (0.001, -0.020, -0.021); force (85.7, -6.6, -53.2); work (-0.7)
H21: at (-0.235, 0.958, 2.507); moved by (-0.044, -0.008, -0.092); force (650.9, 54.6, 327.9); work (29.6)
H22: at (-2.382, -0.923, 0.034); moved by (-0.017, -0.067, -0.026); force (8.3, 10.4, 42.8); work (1.0)
H23: at (-3.454, -0.479, 1.352); moved by (0.024, -0.064, 0.008); force (-14.9, 34.6, 13.9); work (1.2)
H24: at (-2.816, -2.117, 1.263); moved by (0.006, -0.040, -0.004); force (19.4, 21.8, 8.1); work (0.4)
H25: at (2.683, 0.380, -2.615); moved by (0.102, -0.039, 0.007); force (-162.4, 24.6, 154.7); work (8.2)
H26: at (2.333, 1.108, 0.396); moved by (0.001, -0.008, -0.003); force (33.6, 27.5, 30.6); work (0.1)
H27: at (3.873, 1.408, -0.649); moved by (0.057, 0.023, 0.013); force (2.5, -15.4, 2.8); work (0.1)

Sum of the work: 217.5 kJ/mol. Energy above the relaxed shape: 206.9 kJ/mol